Computed bonds broken and formed (isolated molecules, 298.15 K, bond dissociation enthalpies in kJ/mol, ±2 kJ/mol)

COCNS(=O)(=O)CO + O (water) -> OO (hydrogen peroxide) + COCNS(C)(=O)=O; broken O-C in COCNS(=O)(=O)CO 405.0, O-H in O (water) 496.4; formed O-O in OO (hydrogen peroxide) 209.5, C-H in COCNS(C)(=O)=O 435.3; ΔH 901.4 - 644.8 = 256.6 kJ/mol

O=C(CCO)OCCO + Br (hydrogen bromide) -> O=C(CCO)OCCBr + O (water); broken C-O in O=C(CCO)OCCO 399.3, Br-H in Br (hydrogen bromide) 364.7; formed C-Br in O=C(CCO)OCCBr 295.0, O-H in O (water) 496.4; ΔH 764.0 - 791.4 = -27.4 kJ/mol

Fc1cnsc1 + CCl (chloromethane) -> C (methane) + Fc1csnc1Cl; broken H-C in Fc1cnsc1 469.7, C-Cl in CCl (chloromethane) 349.7; formed H-C in C (methane) 438.0, C-Cl in Fc1csnc1Cl 395.3; ΔH 819.4 - 833.3 = -13.9 kJ/mol

CCC(O)[Si](C)(C)C + BrBr (bromine) -> Br (hydrogen bromide) + C[Si](C)(C)C(O)CCBr; broken H-C in CCC(O)[Si](C)(C)C 420.8, Br-Br in BrBr (bromine) 192.5; formed H-Br in Br (hydrogen bromide) 364.7, C-Br in C[Si](C)(C)C(O)CCBr 297.4; ΔH 613.3 - 662.1 = -48.8 kJ/mol

NC(N)C(=O)OCBr + Br (hydrogen bromide) -> NC(N)Br + O=COCBr; broken C-C in NC(N)C(=O)OCBr 359.1, Br-H in Br (hydrogen bromide) 364.7; formed C-Br in NC(N)Br 291.2, C-H in O=COCBr 409.7; ΔH 723.8 - 700.9 = 22.9 kJ/mol